# Computed bond strengths (gas phase, 298.15 K, some bonds left out, machine-learned potential, ±0.6 kcal/mol)

## CN(CB(O)O)C(=O)Cc1ccc(Cl)cc1

{"bond": "B-O", "radicals_formed": "CN(C[B]O)C(=O)Cc1ccc(Cl)cc1 + hydroxyl radical ([OH])", "bond_dissociation_enthalpy_kcal_per_mol": 150.5}
{"bond": "C-H", "radicals_formed": "CN(CB(O)O)C(=O)Cc1c[c]c(Cl)cc1 + hydrogen atom ([H])", "bond_dissociation_enthalpy_kcal_per_mol": 114.7}
{"bond": "O-H", "radicals_formed": "CN(CB([O])O)C(=O)Cc1ccc(Cl)cc1 + hydrogen atom ([H])", "bond_dissociation_enthalpy_kcal_per_mol": 113.9}
{"bond": "C-H", "radicals_formed": "CN(CB(O)O)C(=O)Cc1[c]cc(Cl)cc1 + hydrogen atom ([H])", "bond_dissociation_enthalpy_kcal_per_mol": 112.7}
{"bond": "C-C", "radicals_formed": "[CH2]C(=O)N(C)CB(O)O + Clc1cc[c]cc1", "bond_dissociation_enthalpy_kcal_per_mol": 100.3}
{"bond": "C-B", "radicals_formed": "[CH2]N(C)C(=O)Cc1ccc(Cl)cc1 + O[B]O", "bond_dissociation_enthalpy_kcal_per_mol": 99.3}
{"bond": "C-Cl", "radicals_formed": "CN(CB(O)O)C(=O)Cc1cc[c]cc1 + chlorine atom ([Cl])", "bond_dissociation_enthalpy_kcal_per_mol": 97.2}
{"bond": "C-H", "radicals_formed": "[CH2]N(CB(O)O)C(=O)Cc1ccc(Cl)cc1 + hydrogen atom ([H])", "bond_dissociation_enthalpy_kcal_per_mol": 93.0}
{"bond": "C-N", "radicals_formed": "C[N]CB(O)O + O=[C]Cc1ccc(Cl)cc1", "bond_dissociation_enthalpy_kcal_per_mol": 92.2}
{"bond": "C-N", "radicals_formed": "C[N]C(=O)Cc1ccc(Cl)cc1 + [CH2]B(O)O", "bond_dissociation_enthalpy_kcal_per_mol": 88.2}
{"bond": "C-H", "radicals_formed": "CN([CH]B(O)O)C(=O)Cc1ccc(Cl)cc1 + hydrogen atom ([H])", "bond_dissociation_enthalpy_kcal_per_mol": 88.0}
{"bond": "C-N", "radicals_formed": "methyl radical ([CH3]) + O=C(Cc1ccc(Cl)cc1)[N]CB(O)O", "bond_dissociation_enthalpy_kcal_per_mol": 86.1}
{"bond": "C-H", "radicals_formed": "CN(CB(O)O)C(=O)[CH]c1ccc(Cl)cc1 + hydrogen atom ([H])", "bond_dissociation_enthalpy_kcal_per_mol": 85.8}
{"bond": "C-C", "radicals_formed": "CN([C]=O)CB(O)O + [CH2]c1ccc(Cl)cc1", "bond_dissociation_enthalpy_kcal_per_mol": 75.3}

## CC(=O)NCC(=O)c1cccc(Br)c1

{"bond": "C-H", "radicals_formed": "CC(=O)NCC(=O)c1cc[c]c(Br)c1 + hydrogen atom ([H])", "bond_dissociation_enthalpy_kcal_per_mol": 114.3}
{"bond": "C-H", "radicals_formed": "CC(=O)NCC(=O)c1[c]c(Br)ccc1 + hydrogen atom ([H])", "bond_dissociation_enthalpy_kcal_per_mol": 113.6}
{"bond": "C-H", "radicals_formed": "CC(=O)NCC(=O)c1c[c]cc(Br)c1 + hydrogen atom ([H])", "bond_dissociation_enthalpy_kcal_per_mol": 113.2}
{"bond": "C-H", "radicals_formed": "CC(=O)NCC(=O)c1[c]ccc(Br)c1 + hydrogen atom ([H])", "bond_dissociation_enthalpy_kcal_per_mol": 112.9}
{"bond": "N-H", "radicals_formed": "CC(=O)[N]CC(=O)c1cccc(Br)c1 + hydrogen atom ([H])", "bond_dissociation_enthalpy_kcal_per_mol": 110.3}
{"bond": "C-C", "radicals_formed": "CC(=O)NC[C]=O + Brc1c[c]ccc1", "bond_dissociation_enthalpy_kcal_per_mol": 100.3}
{"bond": "C-H", "radicals_formed": "[CH2]C(=O)NCC(=O)c1cccc(Br)c1 + hydrogen atom ([H])", "bond_dissociation_enthalpy_kcal_per_mol": 98.6}
{"bond": "C-N", "radicals_formed": "acetyl radical (C[C]=O) + [NH]CC(=O)c1cccc(Br)c1", "bond_dissociation_enthalpy_kcal_per_mol": 97.8}
{"bond": "C-N", "radicals_formed": "CC([NH])=O + [CH2]C(=O)c1cccc(Br)c1", "bond_dissociation_enthalpy_kcal_per_mol": 91.5}
{"bond": "C-C", "radicals_formed": "methyl radical ([CH3]) + O=[C]NCC(=O)c1cccc(Br)c1", "bond_dissociation_enthalpy_kcal_per_mol": 89.4}
{"bond": "C-Br", "radicals_formed": "CC(=O)NCC(=O)c1c[c]ccc1 + bromine atom ([Br])", "bond_dissociation_enthalpy_kcal_per_mol": 81.6}
{"bond": "C-H", "radicals_formed": "CC(=O)N[CH]C(=O)c1cccc(Br)c1 + hydrogen atom ([H])", "bond_dissociation_enthalpy_kcal_per_mol": 80.7}
{"bond": "C-C", "radicals_formed": "[CH2]NC(C)=O + O=[C]c1cccc(Br)c1", "bond_dissociation_enthalpy_kcal_per_mol": 79.6}

## OCOc1nnn[nH]1

{"bond": "C-O", "radicals_formed": "[O]CO + [c]1nnn[nH]1", "bond_dissociation_enthalpy_kcal_per_mol": 113.0}
{"bond": "O-H", "radicals_formed": "[O]COc1nnn[nH]1 + hydrogen atom ([H])", "bond_dissociation_enthalpy_kcal_per_mol": 108.9}
{"bond": "C-O", "radicals_formed": "hydroxyl radical ([OH]) + [CH2]Oc1nnn[nH]1", "bond_dissociation_enthalpy_kcal_per_mol": 103.1}
{"bond": "N-H", "radicals_formed": "OCOC1=NN=N[N]1 + hydrogen atom ([H])", "bond_dissociation_enthalpy_kcal_per_mol": 102.8}
{"bond": "C-H", "radicals_formed": "O[CH]Oc1nnn[nH]1 + hydrogen atom ([H])", "bond_dissociation_enthalpy_kcal_per_mol": 98.6}
{"bond": "C-O", "radicals_formed": "[CH2]O + [O]c1nnn[nH]1", "bond_dissociation_enthalpy_kcal_per_mol": 75.9}

## N#CC(N)C(=O)OCC(=O)O

{"bond": "O-H", "radicals_formed": "N#CC(N)C(=O)OCC([O])=O + hydrogen atom ([H])", "bond_dissociation_enthalpy_kcal_per_mol": 112.4}
{"bond": "C-O", "radicals_formed": "N#CC(N)C(=O)OC[C]=O + hydroxyl radical ([OH])", "bond_dissociation_enthalpy_kcal_per_mol": 109.8}
{"bond": "N-H", "radicals_formed": "N#CC([NH])C(=O)OCC(=O)O + hydrogen atom ([H])", "bond_dissociation_enthalpy_kcal_per_mol": 103.1}
{"bond": "C-O", "radicals_formed": "N#CC(N)[C]=O + [O]CC(=O)O", "bond_dissociation_enthalpy_kcal_per_mol": 101.7}
{"bond": "C-H", "radicals_formed": "N#CC(N)C(=O)O[CH]C(=O)O + hydrogen atom ([H])", "bond_dissociation_enthalpy_kcal_per_mol": 95.3}
{"bond": "C-C", "radicals_formed": "[C]#N + N[CH]C(=O)OCC(=O)O", "bond_dissociation_enthalpy_kcal_per_mol": 94.8}
{"bond": "C-C", "radicals_formed": "[CH2]OC(=O)C(N)C#N + O=[C]O", "bond_dissociation_enthalpy_kcal_per_mol": 90.3}
{"bond": "C-N", "radicals_formed": "N#C[CH]C(=O)OCC(=O)O + amino radical ([NH2])", "bond_dissociation_enthalpy_kcal_per_mol": 75.2}
{"bond": "C-C", "radicals_formed": "N#C[CH]N + O=[C]OCC(=O)O", "bond_dissociation_enthalpy_kcal_per_mol": 74.4}
{"bond": "C-H", "radicals_formed": "N#C[C](N)C(=O)OCC(=O)O + hydrogen atom ([H])", "bond_dissociation_enthalpy_kcal_per_mol": 73.5}